Calculated positions (Å), a molecule relaxed and distorted. Atoms in the order of the SMILES, hydrogens last

CC(=O)N[C@H]1NC(=O)[C@@H]1NC(C)=O:

5.393 eV higher:
atom x y z
C1 -3.086 -1.043 -2.166
C2 -1.497 -1.007 -2.098
O3 -0.806 -1.436 -2.914
N4 -1.109 -0.123 -1.047
C5 0.349 -0.144 -0.915
N6 1.083 0.388 -1.883
C7 1.838 1.245 -0.883
O8 2.791 1.964 -1.249
C9 0.867 1.110 0.072
N10 1.373 0.692 1.377
C11 0.529 0.298 2.416
C12 1.211 0.029 3.605
O13 -0.612 0.003 2.095
H14 -3.483 -0.469 -1.726
H15 -3.309 -2.096 -1.765
H16 -3.171 -1.239 -3.222
H17 -1.655 0.058 -0.211
H18 0.658 -1.132 -0.473
H19 1.504 0.085 -2.737
H20 0.180 1.895 0.125
H21 2.296 0.882 1.554
H22 0.512 0.528 4.323
H23 1.132 -1.122 3.807
H24 2.164 0.326 3.581

Relaxed:
atom x y z
C1 -3.011 -1.092 -2.158
C2 -1.517 -0.923 -2.093
O3 -0.754 -1.441 -2.893
N4 -1.047 -0.143 -1.079
C5 0.361 -0.147 -0.811
N6 1.209 0.388 -1.869
C7 1.855 1.283 -1.069
O8 2.834 1.971 -1.187
C9 0.855 1.020 0.070
N10 1.407 0.712 1.351
C11 0.566 0.264 2.318
C12 1.165 0.012 3.673
O13 -0.613 0.060 2.066
H14 -3.538 -0.265 -1.687
H15 -3.279 -2.014 -1.646
H16 -3.311 -1.180 -3.198
H17 -1.637 0.058 -0.286
H18 0.703 -1.122 -0.464
H19 1.421 -0.005 -2.771
H20 0.092 1.796 0.133
H21 2.360 0.958 1.550
H22 0.585 0.552 4.417
H23 1.085 -1.051 3.895
H24 2.208 0.312 3.737